Bonds broken and formed, computed (isolated molecules, 298.15 K, bond dissociation enthalpies in kcal/mol, ±0.6 kcal/mol):

CC(=O)OC(CCS)CC1CC1 + C → COC(C)=O + SCCCCC1CC1: ΔH 9.2 kcal/mol
  broken: O-C in CC(=O)OC(CCS)CC1CC1 90.6, C-H in C 104.7
  formed: O-C in COC(C)=O 87.2, C-H in SCCCCC1CC1 98.9

CC(=O)OC(CO)CCC(C)(C)C + O → CC(=O)OC(O)CO + CCC(C)(C)C: ΔH 3.7 kcal/mol
  broken: C-C in CC(=O)OC(CO)CCC(C)(C)C 89.2, O-H in O 118.6
  formed: C-O in CC(=O)OC(O)CO 103.4, C-H in CCC(C)(C)C 100.7

CC(=O)OC(CO)CCC=O + S → OCS + CC(=O)OCCCC=O: ΔH 6.7 kcal/mol
  broken: C-C in CC(=O)OC(CO)CCC=O 87.2, S-H in S 90.9
  formed: C-S in OCS 72.8, C-H in CC(=O)OCCCC=O 98.6

CC(=O)OCC(CCC#N)C(C)=O + [H][H] → CC=O + CC(=O)C(CO)CCC#N: ΔH 8.9 kcal/mol
  broken: C-O in CC(=O)OCC(CCC#N)C(C)=O 101.0, H-H in [H][H] 104.1
  formed: C-H in CC=O 89.1, O-H in CC(=O)C(CO)CCC#N 107.1